Calculated positions (Å), molecules relaxed and distorted. Atoms in the order of the SMILES, hydrogens last

C#CC(F)F

1.157 eV higher:
C1: at (-0.694, 1.059, 1.113)
C2: at (-0.215, 0.441, 0.315)
C3: at (0.247, -0.639, -0.714)
F4: at (1.525, -0.151, -1.232)
F5: at (0.378, -1.862, -0.274)
H6: at (-0.855, 1.820, 1.967)
H7: at (-0.449, -0.543, -1.498)

Relaxed:
C1: at (-0.590, 1.133, 1.175)
C2: at (-0.184, 0.348, 0.360)
C3: at (0.264, -0.594, -0.664)
F4: at (1.470, -0.218, -1.153)
F5: at (0.409, -1.831, -0.133)
H6: at (-0.935, 1.822, 1.908)
H7: at (-0.434, -0.661, -1.496)

CC(=O)/C=C(\C)C1CC1

3.536 eV higher:
C1: at (0.509, 1.263, -3.021)
C2: at (0.556, 0.462, -1.925)
O3: at (1.695, -0.613, -2.163)
C4: at (-0.001, 0.282, -0.753)
C5: at (-0.048, -0.651, 0.217)
C6: at (0.719, -1.941, 0.190)
C7: at (-0.868, -0.453, 1.437)
C8: at (-1.371, 0.884, 1.888)
C9: at (-0.238, 0.233, 2.629)
H10: at (0.620, 2.259, -2.591)
H11: at (-0.527, 1.168, -3.350)
H12: at (1.178, 1.148, -3.867)
H13: at (-0.631, 1.158, -0.661)
H14: at (1.714, -1.787, 0.613)
H15: at (0.860, -2.311, -0.820)
H16: at (0.212, -2.686, 0.800)
H17: at (-1.491, -1.304, 1.688)
H18: at (-2.338, 0.913, 2.365)
H19: at (-1.135, 1.749, 1.289)
H20: at (-0.426, -0.175, 3.610)
H21: at (0.748, 0.648, 2.481)

Relaxed:
C1: at (0.509, 1.263, -3.021)
C2: at (0.819, 0.214, -1.980)
O3: at (1.695, -0.613, -2.163)
C4: at (-0.001, 0.282, -0.753)
C5: at (-0.048, -0.651, 0.217)
C6: at (0.719, -1.941, 0.190)
C7: at (-0.868, -0.453, 1.437)
C8: at (-1.371, 0.884, 1.888)
C9: at (-0.238, 0.233, 2.629)
H10: at (0.620, 2.259, -2.591)
H11: at (-0.527, 1.168, -3.350)
H12: at (1.178, 1.148, -3.867)
H13: at (-0.631, 1.158, -0.661)
H14: at (1.714, -1.787, 0.613)
H15: at (0.860, -2.311, -0.820)
H16: at (0.212, -2.686, 0.800)
H17: at (-1.491, -1.304, 1.688)
H18: at (-2.338, 0.913, 2.365)
H19: at (-1.135, 1.749, 1.289)
H20: at (-0.426, -0.175, 3.610)
H21: at (0.748, 0.648, 2.481)

CC(=O)OC(=S)Cc1ccc([N+](=O)[O-])cc1

Relaxed:
C1: at (-0.333, 0.876, 2.922)
C2: at (0.099, -0.482, 2.474)
O3: at (1.196, -0.953, 2.558)
O4: at (-0.974, -1.164, 1.950)
C5: at (-0.783, -2.312, 1.213)
S6: at (-1.777, -3.557, 1.443)
C7: at (0.295, -2.247, 0.158)
C8: at (0.258, -0.950, -0.612)
C9: at (1.314, -0.043, -0.537)
C10: at (1.266, 1.159, -1.234)
C11: at (0.147, 1.435, -1.999)
N12: at (0.085, 2.706, -2.731)
O13: at (-0.912, 2.924, -3.403)
O14: at (1.034, 3.468, -2.624)
C15: at (-0.921, 0.554, -2.096)
C16: at (-0.855, -0.641, -1.396)
H17: at (-1.220, 0.796, 3.544)
H18: at (0.477, 1.353, 3.463)
H19: at (-0.594, 1.465, 2.043)
H20: at (0.139, -3.095, -0.504)
H21: at (1.261, -2.365, 0.645)
H22: at (2.174, -0.274, 0.075)
H23: at (2.074, 1.872, -1.192)
H24: at (-1.773, 0.811, -2.705)
H25: at (-1.678, -1.341, -1.456)

2.729 eV higher:
C1: at (-0.279, 0.879, 2.938)
C2: at (0.069, -0.501, 2.468)
O3: at (1.137, -0.935, 2.600)
O4: at (-0.992, -1.072, 1.987)
C5: at (-0.786, -2.272, 1.278)
S6: at (-1.737, -3.489, 1.436)
C7: at (0.295, -2.305, 0.142)
C8: at (0.265, -0.921, -0.554)
C9: at (1.283, -0.025, -0.585)
C10: at (1.319, 1.172, -1.279)
C11: at (0.150, 1.445, -1.894)
N12: at (-0.018, 2.730, -2.767)
O13: at (-0.879, 2.917, -3.363)
O14: at (1.044, 3.431, -2.577)
C15: at (-0.930, 0.601, -2.140)
C16: at (-0.884, -0.641, -1.494)
H17: at (-1.221, 0.738, 3.551)
H18: at (0.510, 1.340, 3.456)
H19: at (-0.553, 1.425, 2.120)
H20: at (0.103, -3.104, -0.526)
H21: at (1.320, -2.312, 0.653)
H22: at (2.154, -0.311, 0.031)
H23: at (2.076, 1.875, -1.200)
H24: at (-1.768, 0.849, -2.766)
H25: at (-1.642, -1.384, -1.537)